**Bond dissociation enthalpies (calculated, gas phase, 298.15 K, ±0.5 kcal/mol)**

**O=C(O)CCOc1ccccc1**

bond	radicals formed	bond dissociation enthalpy (kcal/mol)
C-O	O=[C]CCOc1ccccc1 + hydroxyl radical, [OH]	109.9
C-C	O=[C]O + [CH2]COc1ccccc1	93.5
C-C	[CH2]C(=O)O + [CH2]Oc1ccccc1	84.3
C-O	[CH2]CC(=O)O + phenoxy radical, [O]c1ccccc1	66.9
C-O	[O]CCC(=O)O + phenyl radical, [c]1ccccc1	102.1
O-H	[O]C(=O)CCOc1ccccc1 + hydrogen atom, [H]	110.2
C-H	O=C(O)[CH]COc1ccccc1 + hydrogen atom, [H]	95.8
C-H	O=C(O)C[CH]Oc1ccccc1 + hydrogen atom, [H]	96.8
C-H	O=C(O)CCOc1[c]cccc1 + hydrogen atom, [H]	112.8
C-H	O=C(O)CCOc1c[c]ccc1 + hydrogen atom, [H]	112.5
C-H	O=C(O)CCOc1cc[c]cc1 + hydrogen atom, [H]	113.7

**O=C(O)CCc1ccc(C(F)(F)F)cc1**

bond	radicals formed	bond dissociation enthalpy (kcal/mol)
C-O	O=[C]CCc1ccc(C(F)(F)F)cc1 + hydroxyl radical, [OH]	109.8
C-C	O=[C]O + [CH2]Cc1ccc(C(F)(F)F)cc1	93.6
C-C	[CH2]C(=O)O + [CH2]c1ccc(C(F)(F)F)cc1	74.4
C-C	[CH2]CC(=O)O + FC(F)(F)c1cc[c]cc1	103.7
C-C	O=C(O)CCc1cc[c]cc1 + F[C](F)F	111.0
C-F	O=C(O)CCc1ccc([C](F)F)cc1 + fluorine atom, [F]	119.6
O-H	[O]C(=O)CCc1ccc(C(F)(F)F)cc1 + hydrogen atom, [H]	110.3
C-H	O=C(O)[CH]Cc1ccc(C(F)(F)F)cc1 + hydrogen atom, [H]	94.4
C-H	O=C(O)C[CH]c1ccc(C(F)(F)F)cc1 + hydrogen atom, [H]	89.4
C-H	O=C(O)CCc1[c]cc(C(F)(F)F)cc1 + hydrogen atom, [H]	113.7
C-H	O=C(O)CCc1c[c]c(C(F)(F)F)cc1 + hydrogen atom, [H]	114.0

**O=C(O)CCc1ccco1**

bond	radicals formed	bond dissociation enthalpy (kcal/mol)
C-O	O=[C]CCc1ccco1 + hydroxyl radical, [OH]	109.3
C-C	O=[C]O + [CH2]Cc1ccco1	93.8
C-C	[CH2]C(=O)O + [CH2]c1ccco1	71.1
C-C	[CH2]CC(=O)O + [c]1ccco1	112.2
O-H	[O]C(=O)CCc1ccco1 + hydrogen atom, [H]	109.9
C-H	O=C(O)[CH]Cc1ccco1 + hydrogen atom, [H]	95.1
C-H	O=C(O)C[CH]c1ccco1 + hydrogen atom, [H]	86.4
C-H	O=C(O)CCc1[c]cco1 + hydrogen atom, [H]	120.0
C-H	O=C(O)CCc1c[c]co1 + hydrogen atom, [H]	119.8
C-H	O=C(O)CCc1cc[c]o1 + hydrogen atom, [H]	119.7

**O=C(O)CCc1cccs1**

bond	radicals formed	bond dissociation enthalpy (kcal/mol)
C-O	O=[C]CCc1cccs1 + hydroxyl radical, [OH]	109.6
C-C	O=[C]O + [CH2]Cc1cccs1	93.5
C-C	[CH2]C(=O)O + [CH2]c1cccs1	71.6
C-C	[CH2]CC(=O)O + [c]1cccs1	108.1
O-H	[O]C(=O)CCc1cccs1 + hydrogen atom, [H]	110.0
C-H	O=C(O)[CH]Cc1cccs1 + hydrogen atom, [H]	94.9
C-H	O=C(O)C[CH]c1cccs1 + hydrogen atom, [H]	85.3
C-H	O=C(O)CCc1[c]ccs1 + hydrogen atom, [H]	115.7
C-H	O=C(O)CCc1c[c]cs1 + hydrogen atom, [H]	115.3
C-H	O=C(O)CCc1cc[c]s1 + hydrogen atom, [H]	117.6

**O=CCCC1CO1**

bond	radicals formed	bond dissociation enthalpy (kcal/mol)
C-C	formyl radical, [CH]=O + [CH2]CC1CO1	84.5
C-C	[CH2]C=O + [CH2]C1CO1	81.3
C-C	[CH2]CC=O + [CH]1CO1	96.6
C-H	O=[C]CCC1CO1 + hydrogen atom, [H]	89.7
C-H	O=C[CH]CC1CO1 + hydrogen atom, [H]	91.4
C-H	O=CC[CH]C1CO1 + hydrogen atom, [H]	97.8
C-H	O=CCC[C]1CO1 + hydrogen atom, [H]	102.9
C-H	O=CCCC1[CH]O1 + hydrogen atom, [H]	103.7

**O=CCCC=O**

bond	radicals formed	bond dissociation enthalpy (kcal/mol)
C-C	formyl radical, [CH]=O + [CH2]CC=O	84.4
C-C	[CH2]C=O + [CH2]C=O	77.1
C-H	O=[C]CCC=O + hydrogen atom, [H]	90.2
C-H	O=C[CH]CC=O + hydrogen atom, [H]	92.1